**Electron affinities of radicals (calculated, isolated molecules, 298.15 K, from a machine-learned potential, ±0.02 eV)**

{"radical": "C=C[C](c1ccncc1)S(C)=O", "anion": "C=C[C-](c1ccncc1)S(C)=O", "electron_affinity_ev": 2.238}
{"radical": "[O]C(=CC1CO1)Cc1ccc(Cl)cc1", "anion": "[O-]C(=CC1CO1)Cc1ccc(Cl)cc1", "electron_affinity_ev": 2.404}
{"radical": "O=C1[CH]C(=O)N(C2CO2)C(=O)N1", "anion": "O=c1[cH-]c(=O)n(C2CO2)c(=O)[nH]1", "electron_affinity_ev": 3.570}
{"radical": "O=C1CC(=O)N(C2CO2)C(=O)[N]1", "anion": "O=C1CC(=O)N(C2CO2)C(=O)[N-]1", "electron_affinity_ev": 4.390}